## Conformers, calculated (isolated molecules, atoms numbered as in the SMILES, hydrogens last, machine-learned potential, ±0.4 kJ/mol)

### Cc1ccc([C@H](F)Cc2ccncc2)cc1

conformer	shape	energy above the lowest (kJ/mol)
1	C4-C5-C6-F7 40°; C5-C6-C8-C9 -64°; C6-C8-C9-C10 -84°	0.00
2	C4-C5-C6-F7 42°; C5-C6-C8-C9 -63°; C6-C8-C9-C10 -83°	0.09
3	C4-C5-C6-F7 -158°; C5-C6-C8-C9 57°; C6-C8-C9-C10 -95°	0.75
4	C4-C5-C6-F7 26°; C5-C6-C8-C9 56°; C6-C8-C9-C10 -94°	0.85
5	C4-C5-C6-F7 -144°; C5-C6-C8-C9 -175°; C6-C8-C9-C10 -83°	3.84

### Cc1ccc(C[C@H](F)Cc2ccccc2)cc1

conformer	shape	energy above the lowest (kJ/mol)
1	C4-C5-C6-C7 116°; C5-C6-C7-F8 69°; C6-C7-C9-C10 -65°; C7-C9-C10-C11 -66°	0.00
2	C4-C5-C6-C7 -113°; C5-C6-C7-F8 -174°; C6-C7-C9-C10 50°; C7-C9-C10-C11 -119°	0.06
3	C4-C5-C6-C7 -102°; C5-C6-C7-F8 -170°; C6-C7-C9-C10 -172°; C7-C9-C10-C11 -82°	1.72
4	C4-C5-C6-C7 -95°; C5-C6-C7-F8 -66°; C6-C7-C9-C10 -70°; C7-C9-C10-C11 -77°	2.13
5	C4-C5-C6-C7 -97°; C5-C6-C7-F8 -68°; C6-C7-C9-C10 -70°; C7-C9-C10-C11 -75°	2.16

### Cc1ccc(C[C@H](F)OC(F)(F)F)cc1

conformer	shape	energy above the lowest (kJ/mol)
1	C4-C5-C6-C7 -86°; C5-C6-C7-F8 -173°; C6-C7-O9-C10 -151°; C7-O9-C10-F11 -177°	0.00
2	C4-C5-C6-C7 -93°; C5-C6-C7-F8 -65°; C6-C7-O9-C10 -154°; C7-O9-C10-F11 -56°	1.81
3	C4-C5-C6-C7 -86°; C5-C6-C7-F8 -64°; C6-C7-O9-C10 -151°; C7-O9-C10-F11 -173°	2.01
4	C4-C5-C6-C7 -87°; C5-C6-C7-F8 62°; C6-C7-O9-C10 -152°; C7-O9-C10-F11 65°	4.92
5	C4-C5-C6-C7 -94°; C5-C6-C7-F8 -66°; C6-C7-O9-C10 45°; C7-O9-C10-F11 165°	11.94

### Cc1ccc(C[C@H](F)c2ccc(N)cc2)cc1

conformer	shape	energy above the lowest (kJ/mol)
1	C4-C5-C6-C7 -92°; C5-C6-C7-F8 -175°; C6-C7-C9-C10 -98°; C11-C12-N13-H28 -26°	0.00
2	C4-C5-C6-C7 -82°; C5-C6-C7-F8 65°; C6-C7-C9-C10 87°; C11-C12-N13-H28 27°	1.96
3	C4-C5-C6-C7 -84°; C5-C6-C7-F8 66°; C6-C7-C9-C10 -86°; C11-C12-N13-H28 -27°	2.12
4	C4-C5-C6-C7 -82°; C5-C6-C7-F8 65°; C6-C7-C9-C10 -87°; C11-C12-N13-H28 157°	2.44

### F[C@H](Br)CC(F)(F)F

conformer	shape	energy above the lowest (kJ/mol)
1	F1-C2-C4-C5 -69°; C2-C4-C5-F6 -176°	0.00
2	F1-C2-C4-C5 -161°; C2-C4-C5-F6 172°	3.83
3	F1-C2-C4-C5 53°; C2-C4-C5-F6 178°	11.71

11
F[C@H](Br)CC(F)(F)F conformer 1, 0.00 kJ/mol
F -0.16 1.83 0.83
C 0.37 1.16 -0.23
Br 0.19 2.27 -1.81
C -0.34 -0.15 -0.45
C -0.09 -1.15 0.65
F -0.66 -2.32 0.36
F 1.23 -1.38 0.80
F -0.56 -0.75 1.83
H 1.44 1.05 -0.07
H 0.00 -0.60 -1.38
H -1.41 0.03 -0.52

11
F[C@H](Br)CC(F)(F)F conformer 2, 3.83 kJ/mol
F 1.91 1.44 -0.21
C 1.20 0.28 -0.31
Br 1.39 -0.37 -2.12
C -0.23 0.57 0.06
C -1.04 -0.65 0.42
F -2.24 -0.28 0.89
F -1.25 -1.46 -0.61
F -0.44 -1.36 1.38
H 1.66 -0.47 0.33
H -0.74 1.10 -0.75
H -0.22 1.21 0.94

11
F[C@H](Br)CC(F)(F)F conformer 3, 11.71 kJ/mol
F -1.65 1.03 0.47
C -0.33 0.99 0.80
Br 0.57 2.50 -0.02
C 0.28 -0.35 0.44
C 0.09 -0.84 -0.98
F 0.73 -2.01 -1.12
F -1.19 -1.05 -1.28
F 0.58 -0.00 -1.90
H -0.24 1.16 1.87
H -0.17 -1.11 1.08
H 1.35 -0.32 0.64

### F[C@H](Br)CCc1ccccc1

conformer	shape	energy above the lowest (kJ/mol)
1	F1-C2-C4-C5 -175°; C2-C4-C5-C6 57°; C4-C5-C6-C7 -106°	0.00
2	F1-C2-C4-C5 -61°; C2-C4-C5-C6 -61°; C4-C5-C6-C7 -74°	0.87
3	F1-C2-C4-C5 -62°; C2-C4-C5-C6 -179°; C4-C5-C6-C7 -87°	4.06
4	F1-C2-C4-C5 65°; C2-C4-C5-C6 -66°; C4-C5-C6-C7 -74°	10.15
5	F1-C2-C4-C5 -70°; C2-C4-C5-C6 69°; C4-C5-C6-C7 71°	11.69